## Computed geometry (gas phase, Å, at the energy minimum)

25
C8H11BN2O3
N 0.0608 0.2332 -2.1374
C -0.1417 -0.4933 -1.0389
H -0.7302 -2.3000 2.5210
B -0.1400 -0.7041 1.5992
H 0.9819 -1.2577 4.0236
H 0.2636 0.2170 4.7296
N 0.7163 2.1088 -0.8195
C 0.1320 -0.5777 3.9992
O -0.9892 -1.3694 4.3030
H 0.1386 0.8457 -4.5952
C 0.6988 2.3047 -3.1917
H 0.1000 -2.6107 -0.8341
H -1.7474 -0.7915 4.4187
C 0.5058 1.3681 0.2693
C 0.0697 0.0451 0.2476
O 0.0378 0.0447 2.7446
C -0.6019 -1.9007 -1.2667
H 1.0491 3.3106 -3.0071
C 0.4886 1.8541 -4.4304
H 0.6665 2.4881 -5.2861
C 0.4774 1.4978 -1.9845
O -0.4792 -2.0187 1.6342
H -0.6917 -2.0728 -2.3346
H 0.6948 1.8549 1.2176
H -1.5601 -2.0764 -0.7813

Structure: C=Cc1ncc(B(O)OCO)c(C)n1

35
C13H15ClFN3O2
H -2.8885 0.8204 -2.5542
C -0.0702 1.1091 2.8896
H 0.4007 1.7680 4.8330
C 0.8728 -0.9594 1.8030
C 0.0971 0.5972 -1.5500
C 0.6362 0.4891 -0.1311
C 2.0047 -1.5914 4.1292
C -1.0936 -0.2807 -2.0000
H -0.7954 2.8158 3.8737
H -0.6284 1.3050 1.9865
C -0.1612 1.9441 3.9276
H 0.9523 0.4089 -2.2081
H -0.0537 -1.3329 -3.5532
H 2.4936 -1.8527 5.0567
H 0.4245 2.7586 -1.7785
C 2.0236 -2.4532 3.0370
H -2.0686 0.1103 -3.9330
C -0.6691 -1.5655 -2.6773
N 0.3150 -0.6624 0.5519
H -0.3745 1.8229 -3.9366
N 1.3572 -0.4382 4.0611
H -1.7048 -0.5355 -1.1339
N 1.4797 -2.1421 1.8800
C -1.9092 0.6077 -2.9761
O 1.3006 1.3831 0.3480
C -0.3707 2.0203 -1.8200
H -1.5523 -2.1147 -3.0123
Cl 2.7858 -3.9970 3.1790
H 0.1463 -1.4767 -0.0296
F -1.3007 2.3569 -0.8309
C -1.1080 1.9071 -3.1328
O 0.0719 -2.3392 -1.7409
C 0.7517 -0.1042 2.9143
H -1.7278 2.7792 -3.3272
H 0.3629 -3.1576 -2.1448

Structure: C=Cc1ncc(Cl)nc1NC(=O)[C@H]1[C@H](CO)CC[C@H]1F

35
C13H15ClFN3O2
H 1.5689 -4.4069 -1.4140
C -0.2284 4.5651 0.2435
H -1.3745 0.1862 0.0939
O -2.2819 -0.2630 -1.4278
H 0.0498 -2.2059 1.1202
F 1.8374 -1.8614 -1.6083
N -1.0491 2.4791 -0.5396
C 0.2533 -1.7551 0.1429
H -1.6631 -1.6935 -2.7696
C 1.5418 2.7896 3.5560
C -0.4390 -3.5001 -1.4320
C -0.4122 1.9185 0.4910
H 0.7432 1.0164 2.7639
H 1.9496 2.3088 4.4321
H 2.3242 -2.4817 0.2393
H -2.1288 0.6185 -1.7831
C 0.8767 2.0800 2.6413
C 1.4593 -2.4878 -0.4174
C 0.5682 -0.2971 0.4352
H -0.3831 -0.6007 -2.2306
O 1.7026 0.0914 0.6117
C -0.9136 -2.1559 -0.8119
N -0.5346 0.5218 0.5615
H -0.1509 5.6354 0.1186
Cl -1.7985 4.5419 -1.9561
C -1.2692 -1.1522 -1.9083
C -0.9641 3.7891 -0.6477
H -1.8255 -2.3091 -0.2341
H 0.7535 -4.4133 0.1526
C 0.2871 2.6800 1.4422
H -1.1825 -4.2843 -1.3078
H 1.6904 3.8522 3.4335
N 0.3783 4.0064 1.2791
C 0.8982 -3.8455 -0.7678
H -0.2832 -3.3668 -2.5021

Structure: C=Cc1ncc(Cl)nc1NC(=O)[C@H]1[C@@H](CO)CC[C@H]1F

48
C17H24BN3O3
H 3.6130 0.3118 -1.2899
C -1.3218 1.5753 -0.4348
O -2.1659 3.5709 0.8183
H 2.1509 0.7880 -2.1648
H -1.9530 0.6056 1.8578
H -1.9025 1.5005 -2.6029
H -2.5821 2.9229 -1.6786
H 2.1387 1.8485 -0.1370
H -0.9870 -4.4237 -0.8370
H -2.3895 -0.7411 -2.5451
C 1.2119 1.6334 4.1941
C -1.5150 -1.3723 -2.3752
C 0.7744 -1.4994 -1.3265
N 1.9522 -0.8264 -0.7523
H -2.6435 -3.1915 -2.2504
C 2.6968 -0.0644 -1.7406
H -2.3971 -2.3983 -0.7011
H 2.9647 -0.7294 -2.5599
C 1.9064 1.1853 0.6855
C -1.0339 0.1151 -0.4227
H -0.0694 0.2017 -2.3293
H 0.3884 2.0742 -1.8040
O -2.1680 1.5398 2.0037
H 0.7329 1.5108 6.2380
C 0.9100 0.9772 5.3163
C -0.6954 -3.5221 -1.3761
C 1.8019 -0.1890 0.4969
C 0.3573 -2.7599 -0.5757
H -0.0559 -2.5087 0.3979
H -0.2632 -3.8465 -2.3284
C -0.4230 -0.5641 -1.6388
H 1.6086 -2.0094 1.6389
C 1.4591 0.9741 2.9071
H -1.1174 -1.6331 -3.3605
H -2.5072 3.8888 1.6568
H 1.1199 -1.8399 -2.3088
H 1.2464 -3.3743 -0.4259
H 1.2853 2.7118 4.1722
O -1.3470 -0.5605 0.5518
H 0.8372 -0.1005 5.3199
C 1.6019 -0.9286 1.6719
H -0.2854 3.4811 -0.8577
C -1.8078 2.1771 -1.7668
N 1.4205 -0.3691 2.8551
C -1.9147 -2.6492 -1.6461
B -1.9100 2.2290 0.8704
C -0.4545 2.5065 -1.2885
N 1.7318 1.7718 1.8730

Structure: C=Cc1ncc(N(C)[C@H]2CCCC[C@H]2C(=O)C2(B(O)O)CC2)cn1